## Calculated bond dissociation enthalpies (isolated molecules, 298.15 K, from a machine-learned potential, ±2 kJ/mol)

### NC(=O)c1nc(C(=O)O)c[nH]1

bond	radicals formed	bond dissociation enthalpy (kJ/mol)
N-H	NC(=O)C1=NC(C(=O)O)=C[N]1 + hydrogen atom ([H])	438.4
C-N	amino radical ([NH2]) + O=[C]c1nc(C(=O)O)c[nH]1	443.3
C-O	NC(=O)c1nc([C]=O)c[nH]1 + hydroxyl radical ([OH])	459.8
O-H	NC(=O)c1nc(C([O])=O)c[nH]1 + hydrogen atom ([H])	462.2
C-C	N[C]=O + O=C(O)c1c[nH][c]n1	465.0
C-C	NC(=O)c1n[c]c[nH]1 + O=[C]O	467.2
N-H	[NH]C(=O)c1nc(C(=O)O)c[nH]1 + hydrogen atom ([H])	490.2
C-H	NC(=O)c1nc(C(=O)O)[c][nH]1 + hydrogen atom ([H])	512.8

### NC(=O)c1nc(C(F)(F)F)c[nH]1

bond	radicals formed	bond dissociation enthalpy (kJ/mol)
C-N	amino radical ([NH2]) + O=[C]c1nc(C(F)(F)F)c[nH]1	447.3
N-H	NC(=O)C1=NC(C(F)(F)F)=C[N]1 + hydrogen atom ([H])	448.8
C-C	N[C]=O + FC(F)(F)c1c[nH][c]n1	468.6
C-C	NC(=O)c1n[c]c[nH]1 + F[C](F)F	481.7
N-H	[NH]C(=O)c1nc(C(F)(F)F)c[nH]1 + hydrogen atom ([H])	490.1
C-F	NC(=O)c1nc([C](F)F)c[nH]1 + fluorine atom ([F])	509.4
C-H	NC(=O)c1nc(C(F)(F)F)[c][nH]1 + hydrogen atom ([H])	511.5

### NC(=O)c1nc(C2CC2)c[nH]1

bond	radicals formed	bond dissociation enthalpy (kJ/mol)
N-H	NC(=O)C1=NC(C2CC2)=C[N]1 + hydrogen atom ([H])	402.4
C-H	NC(=O)c1nc([C]2CC2)c[nH]1 + hydrogen atom ([H])	416.8
C-N	amino radical ([NH2]) + O=[C]c1nc(C2CC2)c[nH]1	434.2
C-H	NC(=O)c1nc(C2[CH]C2)c[nH]1 + hydrogen atom ([H])	453.8
C-C	N[C]=O + [c]1nc(C2CC2)c[nH]1	460.8
N-H	[NH]C(=O)c1nc(C2CC2)c[nH]1 + hydrogen atom ([H])	485.4
C-C	NC(=O)c1n[c]c[nH]1 + [CH]1CC1	494.6
C-H	NC(=O)c1nc(C2CC2)[c][nH]1 + hydrogen atom ([H])	499.6

### NC(=O)c1nc(C=O)c[nH]1

bond	radicals formed	bond dissociation enthalpy (kJ/mol)
C-H	NC(=O)c1nc([C]=O)c[nH]1 + hydrogen atom ([H])	385.6
C-C	NC(=O)c1n[c]c[nH]1 + formyl radical ([CH]=O)	438.2
N-H	NC(=O)C1=NC(C=O)=C[N]1 + hydrogen atom ([H])	439.2
C-N	amino radical ([NH2]) + O=[C]c1nc(C=O)c[nH]1	444.7
C-C	N[C]=O + O=Cc1c[nH][c]n1	466.0
N-H	[NH]C(=O)c1nc(C=O)c[nH]1 + hydrogen atom ([H])	488.9
C-H	NC(=O)c1nc(C=O)[c][nH]1 + hydrogen atom ([H])	510.9

### NC(=O)c1nc(CO)c[nH]1

bond	radicals formed	bond dissociation enthalpy (kJ/mol)
C-O	[CH2]c1c[nH]c(C(N)=O)n1 + hydroxyl radical ([OH])	347.7
C-H	NC(=O)c1nc([CH]O)c[nH]1 + hydrogen atom ([H])	350.0
N-H	NC(=O)C1=NC(CO)=C[N]1 + hydrogen atom ([H])	421.5
O-H	NC(=O)c1nc(C[O])c[nH]1 + hydrogen atom ([H])	440.9
C-N	amino radical ([NH2]) + O=[C]c1nc(CO)c[nH]1	441.6
C-C	NC(=O)c1n[c]c[nH]1 + [CH2]O	443.1
C-C	N[C]=O + OCc1c[nH][c]n1	465.5
N-H	[NH]C(=O)c1nc(CO)c[nH]1 + hydrogen atom ([H])	486.7
C-H	NC(=O)c1nc(CO)[c][nH]1 + hydrogen atom ([H])	506.7

### NC(=O)c1nc(Cc2ccccc2)c[nH]1

bond	radicals formed	bond dissociation enthalpy (kJ/mol)
C-H	NC(=O)c1nc([CH]c2ccccc2)c[nH]1 + hydrogen atom ([H])	347.5
C-C	[CH2]c1c[nH]c(C(N)=O)n1 + phenyl radical ([c]1ccccc1)	387.7
C-C	NC(=O)c1n[c]c[nH]1 + benzyl radical ([CH2]c1ccccc1)	409.2
N-H	NC(=O)C1=NC(Cc2ccccc2)=C[N]1 + hydrogen atom ([H])	420.7
C-N	amino radical ([NH2]) + O=[C]c1nc(Cc2ccccc2)c[nH]1	441.1
C-C	N[C]=O + [c]1nc(Cc2ccccc2)c[nH]1	466.4
C-H	NC(=O)c1nc(Cc2c[c]ccc2)c[nH]1 + hydrogen atom ([H])	471.0
C-H	NC(=O)c1nc(Cc2[c]cccc2)c[nH]1 + hydrogen atom ([H])	471.8
C-H	NC(=O)c1nc(Cc2cc[c]cc2)c[nH]1 + hydrogen atom ([H])	472.3
N-H	[NH]C(=O)c1nc(Cc2ccccc2)c[nH]1 + hydrogen atom ([H])	484.7
C-H	NC(=O)c1nc(Cc2ccccc2)[c][nH]1 + hydrogen atom ([H])	507.2

### NC(=O)c1nc(F)c[nH]1

bond	radicals formed	bond dissociation enthalpy (kJ/mol)
N-H	NC(=O)C1=NC(F)=C[N]1 + hydrogen atom ([H])	413.2
C-N	amino radical ([NH2]) + O=[C]c1nc(F)c[nH]1	443.5
C-C	N[C]=O + Fc1c[nH][c]n1	470.5
N-H	[NH]C(=O)c1nc(F)c[nH]1 + hydrogen atom ([H])	487.8
C-H	NC(=O)c1nc(F)[c][nH]1 + hydrogen atom ([H])	513.8
C-F	NC(=O)c1n[c]c[nH]1 + fluorine atom ([F])	541.7

### NC(=O)c1nc(N)c[nH]1

bond	radicals formed	bond dissociation enthalpy (kJ/mol)
N-H	[NH]c1c[nH]c(C(N)=O)n1 + hydrogen atom ([H])	366.4
N-H	NC(=O)C1=NC(N)=C[N]1 + hydrogen atom ([H])	370.2
C-N	amino radical ([NH2]) + Nc1c[nH]c([C]=O)n1	439.1
C-N	NC(=O)c1n[c]c[nH]1 + amino radical ([NH2])	454.9
C-C	N[C]=O + Nc1c[nH][c]n1	469.9
C-H	NC(=O)c1nc(N)[c][nH]1 + hydrogen atom ([H])	478.5
N-H	[NH]C(=O)c1nc(N)c[nH]1 + hydrogen atom ([H])	483.6